**Bond strengths, calculated (isolated molecules, 298.15 K, from a machine-learned potential, ±1.9 kJ/mol)**

**CC(=O)C1CC(C2CC2)CCC1=O**

bond: radicals formed; bond dissociation enthalpy (kJ/mol)
- C-C: C[C]=O (acetyl radical) + O=C1[CH]CC(C2CC2)CC1; 310
- C-C: [CH3] (methyl radical) + O=[C]C1CC(C2CC2)CCC1=O; 356
- C-H: CC(=O)[C]1CC(C2CC2)CCC1=O + [H] (hydrogen atom); 368
- C-H: CC(=O)C1CC(C2CC2)C[CH]C1=O + [H] (hydrogen atom); 379
- C-H: [CH2]C(=O)C1CC(C2CC2)CCC1=O + [H] (hydrogen atom); 401
- C-H: CC(=O)C1C[C](C2CC2)CCC1=O + [H] (hydrogen atom); 404
- C-H: CC(=O)C1[CH]C(C2CC2)CCC1=O + [H] (hydrogen atom); 413
- C-C: CC(=O)C1C[CH]CCC1=O + [CH]1CC1; 414
- C-H: CC(=O)C1CC(C2CC2)[CH]CC1=O + [H] (hydrogen atom); 415
- C-H: CC(=O)C1CC([C]2CC2)CCC1=O + [H] (hydrogen atom); 446
- C-H: CC(=O)C1CC(C2[CH]C2)CCC1=O + [H] (hydrogen atom); 456

**CCCOCC(C)C**

- C-C: [CH2]OCCC + C[CH]C (isopropyl radical); 357
- C-O: [CH2]CC + CC(C)C[O]; 360
- C-C: [CH2]C (ethyl radical) + [CH2]OCC(C)C; 361
- C-O: CCC[O] + [CH2]C(C)C; 362
- C-C: C[CH]COCCC + [CH3] (methyl radical); 375
- C-C: [CH3] (methyl radical) + [CH2]COCC(C)C; 379
- C-H: CC[CH]OCC(C)C + [H] (hydrogen atom); 399
- C-H: CCCO[CH]C(C)C + [H] (hydrogen atom); 399
- C-H: CCCOC[C](C)C + [H] (hydrogen atom); 410
- C-H: C[CH]COCC(C)C + [H] (hydrogen atom); 417
- C-H: [CH2]CCOCC(C)C + [H] (hydrogen atom); 425
- C-H: [CH2]C(C)COCCC + [H] (hydrogen atom); 426

**C#CC(C)(C)CC=C**

- C-C: C#C[C](C)C + [CH2]C=C (allyl radical); 260
- C-C: C#C[C](C)CC=C + [CH3] (methyl radical); 323
- C-H: C#CC(C)(C)[CH]C=C + [H] (hydrogen atom); 370
- C-C: C#CC([CH2])(C)C + [CH]=C (vinyl radical); 427
- C-H: C#CC([CH2])(C)CC=C + [H] (hydrogen atom); 432
- C-H: C#CC(C)(C)C[C]=C + [H] (hydrogen atom); 452
- C-H: [CH]=CCC(C)(C)C#C + [H] (hydrogen atom); 464
- C-C: [C]#C + C=CC[C](C)C; 514
- C-H: [C]#CC(C)(C)CC=C + [H] (hydrogen atom); 557

**C=COCC(=C)c1ccc(Cl)cc1**

- C-O: C=C[O] + [CH2]C(=C)c1ccc(Cl)cc1; 214
- C-H: C=CO[CH]C(=C)c1ccc(Cl)cc1 + [H] (hydrogen atom); 350
- C-C: [CH2]OC=C + C=[C]c1ccc(Cl)cc1; 380
- C-Cl: C=COCC(=C)c1cc[c]cc1 + [Cl] (chlorine atom); 407
- C-O: [CH]=C (vinyl radical) + C=C(C[O])c1ccc(Cl)cc1; 425
- C-H: C=[C]OCC(=C)c1ccc(Cl)cc1 + [H] (hydrogen atom); 457
- C-H: [CH]=C(COC=C)c1ccc(Cl)cc1 + [H] (hydrogen atom); 468
- C-H: C=COCC(=C)c1[c]cc(Cl)cc1 + [H] (hydrogen atom); 469
- C-H: [CH]=COCC(=C)c1ccc(Cl)cc1 + [H] (hydrogen atom); 472
- C-H: C=COCC(=C)c1c[c]c(Cl)cc1 + [H] (hydrogen atom); 478
- C-C: C=[C]COC=C + Clc1cc[c]cc1; 481

**C=CN(C)CC1CC1**

- C-N: C=C[N]C + [CH2]C1CC1; 282
- C-N: C=C[N]CC1CC1 + [CH3] (methyl radical); 291
- C-C: [CH2]N(C)C=C + [CH]1CC1; 374
- C-H: C=CN(C)[CH]C1CC1 + [H] (hydrogen atom); 375
- C-H: [CH2]N(C=C)CC1CC1 + [H] (hydrogen atom); 383
- C-N: [CH]=C (vinyl radical) + C[N]CC1CC1; 401
- C-H: C=CN(C)C[C]1CC1 + [H] (hydrogen atom); 447
- C-H: C=[C]N(C)CC1CC1 + [H] (hydrogen atom); 447
- C-H: C=CN(C)CC1[CH]C1 + [H] (hydrogen atom); 455
- C-H: [CH]=CN(C)CC1CC1 + [H] (hydrogen atom); 472

**NC(=O)c1ccc(C(=O)O)nc1**

- C-N: [NH2] (amino radical) + O=[C]c1ccc(C(=O)O)nc1; 416
- C-C: N[C]=O + O=C(O)c1cc[c]cn1; 420
- C-C: NC(=O)c1cc[c]nc1 + O=[C]O; 427
- C-H: NC(=O)c1[c]nc(C(=O)O)cc1 + [H] (hydrogen atom); 447
- C-H: NC(=O)c1[c]cc(C(=O)O)nc1 + [H] (hydrogen atom); 465
- N-H: [NH]C(=O)c1ccc(C(=O)O)nc1 + [H] (hydrogen atom); 465
- C-O: NC(=O)c1ccc([C]=O)nc1 + [OH] (hydroxyl radical); 471
- O-H: NC(=O)c1ccc(C([O])=O)nc1 + [H] (hydrogen atom); 471
- C-H: NC(=O)c1c[c]c(C(=O)O)nc1 + [H] (hydrogen atom); 486

**CCC1C2CC12**

- C-C: [CH3] (methyl radical) + [CH2]C1C2CC12; 362
- C-C: [CH2]C (ethyl radical) + [CH]1C2CC12; 376
- C-H: C[CH]C1C2CC12 + [H] (hydrogen atom); 404
- C-H: CC[C]1C2CC12 + [H] (hydrogen atom); 415
- C-H: CCC1C2[CH]C21 + [H] (hydrogen atom); 421
- C-H: [CH2]CC1C2CC12 + [H] (hydrogen atom); 424
- C-H: CCC1[C]2CC21 + [H] (hydrogen atom); 473

**CC(=O)CCCCF**

- C-C: C[C]=O (acetyl radical) + [CH2]CCCF; 352
- C-C: [CH2]C(C)=O + [CH2]CCF; 354
- C-C: [CH3] (methyl radical) + O=[C]CCCCF; 354
- C-C: [CH2]CC(C)=O + [CH2]CF; 379
- C-H: CC(=O)[CH]CCCF + [H] (hydrogen atom); 386
- C-C: [CH2]CCC(C)=O + [CH2]F; 387
- C-H: [CH2]C(=O)CCCCF + [H] (hydrogen atom); 403
- C-H: CC(=O)CCC[CH]F + [H] (hydrogen atom); 416
- C-H: CC(=O)CC[CH]CF + [H] (hydrogen atom); 416
- C-H: CC(=O)C[CH]CCF + [H] (hydrogen atom); 417
- C-F: [CH2]CCCC(C)=O + [F] (fluorine atom); 475